Computed bond dissociation enthalpies of OC=CCO (isolated molecules, 298.15 K, machine-learned potential, ±1.7 kJ/mol)

| bond | radicals formed | bond dissociation enthalpy (kJ/mol) |
| --- | --- | --- |
| C-H | OC=[C]CO + hydrogen atom, [H] | 474.0 |
| C-O | hydroxyl radical, [OH] + [CH]=CCO | 467.5 |
| C-H | O[C]=CCO + hydrogen atom, [H] | 464.6 |
| O-H | [O]CC=CO + hydrogen atom, [H] | 434.6 |
| C-C | [CH]=CO + [CH2]O | 423.0 |
| O-H | [O]C=CCO + hydrogen atom, [H] | 360.7 |
| C-H | O[CH]C=CO + hydrogen atom, [H] | 337.9 |
| C-O | [CH2]C=CO + hydroxyl radical, [OH] | 335.3 |